# Calculated heats of reaction (gas phase, 298.15 K, ±0.8 kcal/mol)

reaction	type	heat of reaction (kcal/mol)	Gibbs energy of reaction (kcal/mol)	log10 K
C#CC1CC(C#N)CCC1NC(C)=O + O = C#CC1CC(C#N)CCC1N + CC(=O)O	hydrolysis of the C(=O)-N bond	5.5	4.3	-3.1
C#CC1CC(C(=O)O)CCC1C + C = C#C + CC1CCC(C(=O)O)CC1C	exchange of groups with methane	7.5	7.4	-5.4
C#CC1CC(C(C)C)CCC1Cc1ccccc1 + O[N+](=O)[O-] = C#CC1CC(C(C)C)CCC1Cc1cccc([N+](=O)[O-])c1 + O	nitration of the aromatic ring with nitric acid	-30.4	-28.8	21.1
C#CC1CC(N)CCC1[N+](=O)[O-] + C = C#C + CC1CC(N)CCC1[N+](=O)[O-]	exchange of groups with methane	4.6	4.8	-3.5
C#CC1CC(S)CCC1C(N)=O + ClCl = C#CC1C(C(N)=O)CCC(S)C1Cl + Cl	chlorination of a saturated carbon	-29.3	-28.4	20.8
C#CC1CC(S)CCC1Cc1ccccc1 + [H][H] = C=CC1CC(S)CCC1Cc1ccccc1	hydrogenation of the C#C bond to C=C	-38.2	-29.6	21.7
C#CC1CC(c2ccccc2)CCC1F + ClCl = C#CC1C(F)CCC(c2ccccc2)C1Cl + Cl	chlorination of a saturated carbon	-28.4	-27.7	20.3
C#CC1CCC(Br)C(C(F)(F)F)C1 + ClCl = C#CC1CCC(Br)C(Cl)(C(F)(F)F)C1 + Cl	chlorination of a saturated carbon	-24.4	-23.4	17.2
C#CC1CCC(C#C)C(C=O)C1 + C#N = C#CC1CCC(C#C)C(C(O)C#N)C1	addition of hydrogen cyanide to the carbonyl group	-13.9	-2.7	2.0
C#CC1CCC(C(=O)O)C(NC(C)=O)C1 + ClCl = C#CC1CC(Cl)C(C(=O)O)C(NC(C)=O)C1 + Cl	chlorination of a saturated carbon	-29.8	-29.0	21.2
C#CC1CCC(C(=O)OC)C(SC)C1 + O = C#CC1CCC(C(=O)O)C(SC)C1 + CO	hydrolysis of the C(=O)-O bond	5.5	4.1	-3.0